Bond strengths (calculated, gas phase, 298.15 K, ±0.5 kcal/mol):

O=C1CC(F)CCN1CO:

{"bond": "C-F", "radicals_formed": "O=C1C[CH]CCN1CO + fluorine atom, [F]", "bond_dissociation_enthalpy_kcal_per_mol": 114.3}
{"bond": "O-H", "radicals_formed": "[O]CN1CCC(F)CC1=O + hydrogen atom, [H]", "bond_dissociation_enthalpy_kcal_per_mol": 107.0}
{"bond": "C-H", "radicals_formed": "O=C1CC(F)[CH]CN1CO + hydrogen atom, [H]", "bond_dissociation_enthalpy_kcal_per_mol": 101.0}
{"bond": "C-H", "radicals_formed": "O=C1C[C](F)CCN1CO + hydrogen atom, [H]", "bond_dissociation_enthalpy_kcal_per_mol": 99.1}
{"bond": "C-H", "radicals_formed": "O=C1[CH]C(F)CCN1CO + hydrogen atom, [H]", "bond_dissociation_enthalpy_kcal_per_mol": 96.8}
{"bond": "C-N", "radicals_formed": "O=C1CC(F)CC[N]1 + [CH2]O", "bond_dissociation_enthalpy_kcal_per_mol": 95.7}
{"bond": "C-O", "radicals_formed": "[CH2]N1CCC(F)CC1=O + hydroxyl radical, [OH]", "bond_dissociation_enthalpy_kcal_per_mol": 92.8}
{"bond": "C-H", "radicals_formed": "O=C1CC(F)CCN1[CH]O + hydrogen atom, [H]", "bond_dissociation_enthalpy_kcal_per_mol": 92.6}
{"bond": "C-H", "radicals_formed": "O=C1CC(F)C[CH]N1CO + hydrogen atom, [H]", "bond_dissociation_enthalpy_kcal_per_mol": 91.9}

CCN=CCC(F)(F)F:

{"bond": "C-F", "radicals_formed": "CCN=CC[C](F)F + fluorine atom, [F]", "bond_dissociation_enthalpy_kcal_per_mol": 127.6}
{"bond": "C-H", "radicals_formed": "[CH2]CN=CCC(F)(F)F + hydrogen atom, [H]", "bond_dissociation_enthalpy_kcal_per_mol": 102.4}
{"bond": "C-H", "radicals_formed": "CCN=[C]CC(F)(F)F + hydrogen atom, [H]", "bond_dissociation_enthalpy_kcal_per_mol": 98.0}
{"bond": "C-H", "radicals_formed": "CCN=C[CH]C(F)(F)F + hydrogen atom, [H]", "bond_dissociation_enthalpy_kcal_per_mol": 92.2}
{"bond": "C-C", "radicals_formed": "[CH]=NCC + [CH2]C(F)(F)F", "bond_dissociation_enthalpy_kcal_per_mol": 91.8}
{"bond": "C-C", "radicals_formed": "[CH2]C=NCC + F[C](F)F", "bond_dissociation_enthalpy_kcal_per_mol": 89.0}
{"bond": "C-H", "radicals_formed": "C[CH]N=CCC(F)(F)F + hydrogen atom, [H]", "bond_dissociation_enthalpy_kcal_per_mol": 85.4}
{"bond": "C-C", "radicals_formed": "methyl radical, [CH3] + [CH2]N=CCC(F)(F)F", "bond_dissociation_enthalpy_kcal_per_mol": 78.7}
{"bond": "C-N", "radicals_formed": "ethyl radical, [CH2]C + [N]=CCC(F)(F)F", "bond_dissociation_enthalpy_kcal_per_mol": 76.8}

CS(=O)(=O)C1CC(C(=O)O)C(=O)O1:

{"bond": "O-H", "radicals_formed": "CS(=O)(=O)C1CC(C([O])=O)C(=O)O1 + hydrogen atom, [H]", "bond_dissociation_enthalpy_kcal_per_mol": 111.8}
{"bond": "C-O", "radicals_formed": "CS(=O)(=O)C1CC([C]=O)C(=O)O1 + hydroxyl radical, [OH]", "bond_dissociation_enthalpy_kcal_per_mol": 110.8}
{"bond": "C-H", "radicals_formed": "[CH2]S(=O)(=O)C1CC(C(=O)O)C(=O)O1 + hydrogen atom, [H]", "bond_dissociation_enthalpy_kcal_per_mol": 105.0}
{"bond": "C-H", "radicals_formed": "CS(=O)(=O)C1[CH]C(C(=O)O)C(=O)O1 + hydrogen atom, [H]", "bond_dissociation_enthalpy_kcal_per_mol": 100.4}
{"bond": "C-H", "radicals_formed": "CS(=O)(=O)[C]1CC(C(=O)O)C(=O)O1 + hydrogen atom, [H]", "bond_dissociation_enthalpy_kcal_per_mol": 100.3}
{"bond": "C-H", "radicals_formed": "CS(=O)(=O)C1C[C](C(=O)O)C(=O)O1 + hydrogen atom, [H]", "bond_dissociation_enthalpy_kcal_per_mol": 91.0}
{"bond": "C-C", "radicals_formed": "CS(=O)(=O)C1C[CH]C(=O)O1 + O=[C]O", "bond_dissociation_enthalpy_kcal_per_mol": 85.1}
{"bond": "C-S", "radicals_formed": "methyl radical, [CH3] + O=C(O)C1CC([S](=O)=O)OC1=O", "bond_dissociation_enthalpy_kcal_per_mol": 73.5}
{"bond": "C-S", "radicals_formed": "C[S](=O)=O + O=C(O)C1C[CH]OC1=O", "bond_dissociation_enthalpy_kcal_per_mol": 68.7}